Computed bond dissociation enthalpies of N#CC1CC(=O)N(Br)C1 (isolated molecules, 298.15 K, ±2 kJ/mol)

| bond | radicals formed | bond dissociation enthalpy (kJ/mol) |
| --- | --- | --- |
| Br-N | N#CC1C[N]C(=O)C1 + bromine atom ([Br]) | 226 |
| C-H | N#C[C]1CC(=O)N(Br)C1 + hydrogen atom ([H]) | 379 |
| C-H | N#CC1[CH]N(Br)C(=O)C1 + hydrogen atom ([H]) | 399 |
| C-H | N#CC1[CH]C(=O)N(Br)C1 + hydrogen atom ([H]) | 410 |
| C-C | [C]#N + O=C1C[CH]CN1Br | 486 |